# Enthalpies of isomers (calculated, isolated molecules, 298.15 K)

## C12H13NO3 (±0.7 kcal/mol)

isomer,relative enthalpy (kcal/mol)
CC(=O)C/C=N\OC(=O)Cc1ccccc1,36.3
CC(=O)[C@@H]1CC[C@H]1c1ccc([N+](=O)[O-])cc1,77.3
C=CCC(=O)O/N=C/c1ccc(OC)cc1,58.9
COc1ccc(CC(=O)/N=C/C(C)=O)cc1,24.2
CC(=O)O[C@@H]1CC[C@@H](c2ccncc2)C1=O,0.0
COc1ccc([C@@H](CCC#N)C(=O)O)cc1,1.7
C=CCCC(=O)Cc1ccc([N+](=O)[O-])cc1,77.5
COC(=O)c1ccc2cc(N(C)C)oc2c1,8.0

## C7H10O6S (±0.2 kcal/mol)

isomer,relative enthalpy (kcal/mol)
COC(=O)COC(=O)/C=C/S(C)(=O)=O,0.0
COC(=O)COC(=O)/C=C\S(C)(=O)=O,3.5

## C8H10N2OS2 (±0.6 kcal/mol)

isomer,relative enthalpy (kcal/mol)
COc1ccc(NC(=S)NS)cc1,30.3
C[S@@](=O)NC(=S)Nc1ccccc1,27.4
O=C(N[C@@H]1NCCS1)c1ccsc1,12.5
O=C(N[C@@H]1CCSC1)c1ccns1,8.3
CSc1cnc(C(N)=O)cc1SC,0.0
CO[C@@]1(S)SCCc2cnncc21,52.3
CSNC(=S)NOc1ccccc1,60.5

## C11H12F3N5O2S2 (±0.3 kcal/mol)

isomer,relative enthalpy (kcal/mol)
C[C@@]12S[C@@H]([C@@H](c3cncnn3)C(F)(F)F)N[C@@H]1OS[C@@H]2C(N)=O,0.7
C[C@@]12S[C@H]([C@@H](c3cncnn3)C(F)(F)F)N[C@@H]1OS[C@@H]2C(N)=O,0.0
C[C@@]12S[C@@H]([C@@H](c3cncnn3)C(F)(F)F)N[C@H]1OS[C@@H]2C(N)=O,13.5
C[C@@]12S[C@@H]([C@H](c3cncnn3)C(F)(F)F)N[C@H]1OS[C@@H]2C(N)=O,12.5

## C12H20N2O2 (±0.7 kcal/mol)

isomer,relative enthalpy (kcal/mol)
O=C(N[C@@H]1OCN[C@@H]2CCC[C@H]12)C1CCC1,15.7
OCCC1(CCCc2[nH]cnc2O)CCC1,22.9
CC(=O)[C@@H]1CC[C@@]2(/C=N/O)NCCC[C@@H]2C1,33.9
CC(C)(C)c1coc(C=O)c1C(C)(C)NN,45.7
CCCc1cc(OC)c(CO)c(NN)c1C,36.6
CCOCC(C)(C)c1c[nH]cc1NC(C)=O,0.0
CO[C@@H]1CC[C@@](OC)(N(C)C#N)[C@H]2CC[C@@H]12,51.3

## C9H13NO2 (±0.2 kcal/mol)

isomer,relative enthalpy (kcal/mol)
COC[C@@H]1CC[C@@H](CC#N)C1=O,0.0
COC[C@@H]1CC[C@H](CC#N)C1=O,0.0

## C8H9NO2S (±0.5 kcal/mol)

isomer,relative enthalpy (kcal/mol)
COC(=O)c1nc(C2CC2)cs1,26.0
NC(=O)CC(=O)Cc1cccs1,0.0

## C10H8N6O (±0.3 kcal/mol)

isomer,relative enthalpy (kcal/mol)
CC(=O)c1cc(/C=N\c2cnccn2)nnn1,6.4
CC(=O)c1cc(/C=N/c2cnccn2)nnn1,0.0